## Spiral cut from silicon, H12Si8, heated, 1.5 ps at each temperature, computed

| temperature (K) | bonds left from before heating | pieces | outcome |
| --- | --- | --- | --- |
| 300 | 100% | 1 | bends but holds |
| 700 | 100% | 1 | bends but holds |
| 1100 | 100% | 1 | bends but holds |
| 1600 | 100% | 1 | bends but holds |
| 2200 | 100% | 1 | bends but holds |

Relaxed (Å):
Si -6.51 3.93 12.17
Si -4.88 3.16 13.66
Si -4.93 4.87 10.73
Si -3.93 1.62 12.18
Si -4.22 6.51 12.23
Si -3.16 3.29 10.74
Si -3.31 4.93 13.71
Si -1.63 4.21 12.25
H -7.30 2.81 11.61
H -7.43 4.95 12.72
H -5.33 2.68 14.99
H -5.39 5.30 9.39
H -4.95 0.71 11.61
H -2.81 0.83 12.74
H -5.36 7.29 12.77
H -3.18 7.43 11.72
H -2.67 2.89 9.40
H -2.91 5.40 15.05
H -0.72 3.17 12.79
H -0.83 5.34 11.73